Calculated electron affinities of radicals (isolated molecules, 298.15 K, machine-learned potential, ±0.5 kcal/mol)

radical	anion	electron affinity (kcal/mol)
C=C[CH]S(=O)(=O)NCC(C)C	C=C[CH-]S(=O)(=O)NCC(C)C	47.0
C=CCNS(=O)(=O)[CH]NC(C)=O	C=CCNS(=O)(=O)[CH-]NC(C)=O	47.8
C=C[CH]S(=O)(=O)NCC(C)=O	C=C[CH-]S(=O)(=O)NCC(C)=O	48.5
C=CCNS(=O)(=O)[CH]Cc1ccccc1	C=CCNS(=O)(=O)[CH-]Cc1ccccc1	49.0
C=CCNS(=O)(=O)[CH]CN	C=CCNS(=O)(=O)[CH-]CN	51.5
[CH2]S(=O)(=O)NCC=C	C=CCNS([CH2-])(=O)=O	51.7
C=CCNS(=O)(=O)[CH]S	C=CCNS(=O)(=O)[CH-]S	52.4
C=CCS(=O)(=O)N[CH]C(C)=O	C=CCS(=O)(=O)N[CH-]C(C)=O	52.6
C=CCNS(=O)(=O)[CH]CO	C=CCNS(=O)(=O)[CH-]CO	52.8
C=C[CH]S(=O)(=O)NCCO	C=C[CH-]S(=O)(=O)NCCO	53.1
C=CCNS(=O)(=O)[CH]Cl	C=CCNS(=O)(=O)[CH-]Cl	55.0
[CH2]C(=O)NCS(=O)(=O)NCC=C	C=CCNS(=O)(=O)CNC([CH2-])=O	55.4
[CH2]C(=O)CNS(=O)(=O)CC=C	C=CCS(=O)(=O)NCC([CH2-])=O	62.4
[CH2]S(=O)(=O)CS(=O)(=O)NCC=C	C=CCNS(=O)(=O)CS([CH2-])(=O)=O	66.4
C=CCS(=O)(=O)NCC[O]	C=CCS(=O)(=O)NCC[O-]	67.4
C=CC[N]S(C)(=O)=O	C=CC[N-]S(C)(=O)=O	68.8
C=CCS(=O)(=O)[N]CC(C)C	C=CCS(=O)(=O)[N-]CC(C)C	69.2
C=CCNS(=O)(=O)C[S]	C=CCNS(=O)(=O)C[S-]	71.3
C=CC[N]S(=O)(=O)CCc1ccccc1	C=CC[N-]S(=O)(=O)CCc1ccccc1	71.9
C=CC[N]S(=O)(=O)CCN	C=CC[N-]S(=O)(=O)CCN	72.7
C=CC[N]S(=O)(=O)CS	C=CC[N-]S(=O)(=O)CS	75.4
C=CCS(=O)(=O)[N]CCO	C=CCS(=O)(=O)[N-]CCO	75.8
C=CC[N]S(=O)(=O)CCO	C=CC[N-]S(=O)(=O)CCO	76.4
C=CC[N]S(=O)(=O)CCl	C=CC[N-]S(=O)(=O)CCl	77.2
C=CC[N]S(=O)(=O)CNC(C)=O	C=CC[N-]S(=O)(=O)CNC(C)=O	78.5
C=CCS(=O)(=O)[N]CC(C)=O	C=CCS(=O)(=O)[N-]CC(C)=O	80.0
C=CCNS(=O)(=O)[CH]S(C)(=O)=O	C=CCNS(=O)(=O)[CH-]S(C)(=O)=O	80.2
C=CCNS(=O)(=O)C[N]C(C)=O	C=CCNS(=O)(=O)C[N-]C(C)=O	83.4
C=CC[N]S(=O)(=O)CS(C)(=O)=O	C=CC[N-]S(=O)(=O)CS(C)(=O)=O	85.5
C=CC[N]S(=O)(=O)C[N+](=O)[O-]	C=CC[N-]S(=O)(=O)C[N+](=O)[O-]	86.3